Computed bond strengths (isolated molecules, 298.15 K, ±0.4 kcal/mol)

**ClCCC1CO1**

| bond | radicals formed | bond dissociation enthalpy (kcal/mol) |
| --- | --- | --- |
| C-Cl | [Cl] + [CH2]CC1CO1 | 85.1 |
| C-C | [CH2]Cl + [CH2]C1CO1 | 86.6 |
| C-C | [CH2]CCl + [CH]1CO1 | 96.0 |
| C-H | ClC[CH]C1CO1 + [H] | 97.4 |
| C-H | Cl[CH]CC1CO1 + [H] | 98.1 |
| C-H | ClCC[C]1CO1 + [H] | 103.2 |
| C-H | ClCCC1[CH]O1 + [H] | 103.7 |

**ClCCCC1CCC1**

| bond | radicals formed | bond dissociation enthalpy (kcal/mol) |
| --- | --- | --- |
| C-Cl | [Cl] + [CH2]CCC1CCC1 | 85.1 |
| C-C | [CH2]CCl + [CH2]C1CCC1 | 88.3 |
| C-C | [CH2]Cl + [CH2]CC1CCC1 | 88.8 |
| C-C | [CH2]CCCl + [CH]1CCC1 | 90.6 |
| C-H | Cl[CH]CCC1CCC1 + [H] | 97.5 |
| C-H | ClCCC[C]1CCC1 + [H] | 98.0 |
| C-H | ClC[CH]CC1CCC1 + [H] | 98.1 |
| C-H | ClCC[CH]C1CCC1 + [H] | 98.4 |
| C-H | ClCCCC1C[CH]C1 + [H] | 100.0 |
| C-H | ClCCCC1[CH]CC1 + [H] | 100.4 |

**FC(F)(F)OCCBr**

| bond | radicals formed | bond dissociation enthalpy (kcal/mol) |
| --- | --- | --- |
| C-Br | [CH2]COC(F)(F)F + [Br] | 70.3 |
| C-C | [CH2]OC(F)(F)F + [CH2]Br | 89.5 |
| C-O | [O]C(F)(F)F + [CH2]CBr | 95.2 |
| C-H | FC(F)(F)O[CH]CBr + [H] | 95.8 |
| C-H | FC(F)(F)OC[CH]Br + [H] | 99.8 |
| C-O | F[C](F)F + [O]CCBr | 103.9 |
| C-F | [F] + F[C](F)OCCBr | 128.2 |

**FC(F)CCC1CO1**

| bond | radicals formed | bond dissociation enthalpy (kcal/mol) |
| --- | --- | --- |
| C-C | [CH2]C(F)F + [CH2]C1CO1 | 90.0 |
| C-C | F[CH]F + [CH2]CC1CO1 | 96.3 |
| C-C | [CH2]CC(F)F + [CH]1CO1 | 96.4 |
| C-H | FC(F)C[CH]C1CO1 + [H] | 97.4 |
| C-H | F[C](F)CCC1CO1 + [H] | 101.4 |
| C-H | FC(F)[CH]CC1CO1 + [H] | 101.6 |
| C-H | FC(F)CC[C]1CO1 + [H] | 102.8 |
| C-H | FC(F)CCC1[CH]O1 + [H] | 104.1 |
| C-F | [F] + F[CH]CCC1CO1 | 121.5 |

**FC(F)CCCl**

| bond | radicals formed | bond dissociation enthalpy (kcal/mol) |
| --- | --- | --- |
| C-Cl | [CH2]CC(F)F + [Cl] | 84.3 |
| C-C | [CH2]C(F)F + [CH2]Cl | 90.6 |
| C-C | F[CH]F + [CH2]CCl | 95.1 |
| C-H | FC(F)C[CH]Cl + [H] | 98.0 |
| C-H | FC(F)[CH]CCl + [H] | 101.7 |
| C-H | F[C](F)CCCl + [H] | 102.1 |
| C-F | [F] + F[CH]CCCl | 121.4 |

**FC(F)CCS**

| bond | radicals formed | bond dissociation enthalpy (kcal/mol) |
| --- | --- | --- |
| C-S | [CH2]CC(F)F + [SH] | 74.4 |
| C-C | [CH2]C(F)F + [CH2]S | 85.5 |
| S-H | FC(F)CC[S] + [H] | 87.1 |
| C-H | FC(F)C[CH]S + [H] | 94.1 |
| C-C | F[CH]F + [CH2]CS | 94.7 |
| C-H | FC(F)[CH]CS + [H] | 100.6 |
| C-H | F[C](F)CCS + [H] | 101.4 |
| C-F | [F] + F[CH]CCS | 121.3 |